Bonds broken and formed, computed (isolated molecules, 298.15 K, bond dissociation enthalpies in kJ/mol, machine-learned potential, ±2 kJ/mol)

CC(C)c1coc(O)n1 + CCl → COc1nc(C(C)C)co1 + Cl: ΔH 10 kJ/mol
  broken: O-H in CC(C)c1coc(O)n1 321, C-Cl in CCl 350
  formed: O-C in COc1nc(C(C)C)co1 230, H-Cl in Cl 431